A distorted molecule: calculated positions (Å) and forces (eV/Å, ±0.009); atoms in the order of the SMILES, hydrogens last

O[C@@H](COC(F)(F)F)[C@@H](O)C1CC1

Energy above the relaxed shape: 1.01 eV

24
positions, forces
O 0.58 -0.88 -2.13 0.66 1.40 0.85
C 0.41 -0.83 -0.70 0.99 3.98 -2.02
C 1.76 -0.89 0.00 -1.09 -0.86 -0.24
O 1.45 -0.91 1.39 1.30 -1.18 0.23
C 2.54 -1.13 2.16 0.60 1.69 0.76
F 3.43 -0.08 2.12 -0.25 -1.11 -1.09
F 3.24 -2.28 1.97 -0.88 1.07 -0.46
F 2.13 -1.08 3.39 -0.65 -0.86 1.34
C -0.37 0.50 -0.35 3.37 0.58 -0.72
O 0.53 1.56 -0.99 -1.03 -0.69 1.08
C -1.68 0.66 -0.91 -2.07 -2.42 -2.65
C -2.69 1.59 -0.32 0.31 -0.86 0.07
C -2.81 0.09 -0.07 1.72 1.17 2.16
H 0.90 0.04 -2.32 -0.47 -1.26 -0.07
H -0.20 -1.59 -0.46 -1.88 -2.97 1.06
H 2.27 -1.80 -0.32 0.00 0.22 0.19
H 2.34 -0.02 -0.17 0.61 0.81 -0.63
H -0.37 0.60 0.73 0.03 0.32 0.08
H -0.01 2.37 -0.99 0.34 -0.41 -0.06
H -1.81 0.36 -2.03 0.48 0.95 2.05
H -3.38 2.02 -1.02 -0.15 0.31 0.19
H -2.31 2.16 0.51 -0.21 0.51 0.21
H -3.61 -0.38 -0.53 -1.30 -1.01 -0.90
H -2.54 -0.30 0.96 -0.44 0.64 -1.45